Enthalpies of isomers, computed (gas phase, 298.15 K):

**C9H17NO (±0.009 eV)**

isomer: ΔH relative to the lowest isomer listed (eV)
- C[C@@H]1CCC(=O)[C@@H](N(C)C)C1: 0.000
- C[C@@H]1CCC(=O)[C@H](N(C)C)C1: 0.044

**C14H17NO (±0.011 eV)**

- COc1ccc([C@@H]2CC[C@@H](CC#N)C2)cc1: 0.008
- COc1ccc([C@@H]2CC[C@H](CC#N)C2)cc1: 0.000

**C7H4ClF3O (±0.02 eV)**

- Oc1cc(Cl)ccc1C(F)(F)F: 0.000
- FC(F)(F)Oc1cccc(Cl)c1: 0.123
- FC(F)(F)Oc1ccc(Cl)cc1: 0.128

**C6H7N3O2 (±0.02 eV)**

- COC(=O)c1ccc(N)nn1: 1.386
- NCc1ccnc(C(=O)O)n1: 0.423
- CCc1cnc([N+](=O)[O-])nc1: 3.745
- Nc1ccc([N+](=O)[O-])c(N)c1: 2.872
- NCc1cnc(C(=O)O)nc1: 0.569
- C=C(C)c1cc([N+](=O)[O-])n[nH]1: 4.393
- N#CC[C@@H]1C(=O)N[C@H]1C(N)=O: 0.600
- CC(=O)Oc1nccc(N)n1: 0.000

**C3H6ClNO3 (±0.016 eV)**

- O=C(NCCl)OCO: 0.061
- O=C(NCO)OCCl: 0.320
- C[C@@H](CCl)O[N+](=O)[O-]: 4.408
- O=[N+]([O-])C[C@@H](O)CCl: 3.312
- N[C@@](O)(CCl)C(=O)O: 0.000
- O=[N+]([O-])OCCCCl: 4.485
- O=[N+]([O-])[C@@H](Cl)CCO: 3.565
- O=[N+]([O-])C[C@@H](Cl)CO: 3.408

**C11H18N2O3 (±0.011 eV)**

- COC(=O)[C@@H]1C[C@@H]2[C@H]1NCC[C@H]1OCN[C@@H]21: 0.037
- COC(=O)[C@@H]1C[C@@H]2[C@H]3NCO[C@H]3CCN[C@H]21: 0.028
- COC(=O)[C@@H]1C[C@@H]2[C@@H]3NCO[C@@H]3CCN[C@@H]21: 0.073
- COC(=O)[C@@H]1C[C@@H]2[C@H]3NCO[C@@H]3CCN[C@@H]21: 0.000

**C9H16FN3O6 (±0.013 eV)**

- COC(=O)[C@@]1(OC[N+](=O)[O-])NCNC[C@@H]1O[C@H](C)F: 0.016
- COC(=O)[C@@]1(OC[N+](=O)[O-])NCNC[C@H]1O[C@@H](C)F: 0.000
- COC(=O)[C@@]1(OC[N+](=O)[O-])NCNC[C@@H]1O[C@@H](C)F: 0.161
- COC(=O)[C@@]1(OC[N+](=O)[O-])NCNC[C@H]1O[C@H](C)F: 0.009

**C4H6N2O (±0.014 eV)**

- CCc1cnon1: 0.367
- C/[N+]([O-])=C/CC#N: 0.574
- N#CCC/C=N/O: 0.000